# Reaction thermochemistry, calculated (gas phase, 298.15 K, from a machine-learned potential, ±0.6 kcal/mol)

| reaction | type | heat of reaction (kcal/mol) |
| --- | --- | --- |
| C=Cc1ccc(O)cc1 + O -> CC(O)c1ccc(O)cc1 | addition of water to the C=C bond | -9.8 |
| C=Cc1ccc(O)cc1 + BrBr -> Oc1ccc(C(Br)CBr)cc1 | addition of bromine to the C=C bond | -26.7 |
| CP(C)C(Cl)Cl + ClCl -> CP(CCl)C(Cl)Cl + Cl | chlorination of a saturated carbon | -25.3 |
| CP(C)C(Cl)Cl + O -> CP(C)C(O)Cl + Cl | exchange of chlorine for hydroxyl | 0.4 |
| C=CC1COC(C#N)C1 + C=CC=C -> N#CC1CC(C2CC=CCC2)CO1 | Diels-Alder reaction with 1,3-butadiene | -39.9 |
| C=CC1COC(C#N)C1 + ClCl -> C=CC1COC(Cl)(C#N)C1 + Cl | chlorination of a saturated carbon | -29.3 |
| CSC1OC1OC(C)=O + ClCl -> CSC1OC1OC(=O)CCl + Cl | chlorination of a saturated carbon | -21.8 |
| CSC1OC1OC(C)=O + O -> CSC(O)C(O)OC(C)=O | opening of the epoxide with water | -27.4 |
| COC1CCOCC1O -> COC1C=COCC1 + O | loss of water | 7.6 |
| COC1CCOCC1O -> COC1=CCOCC1 + O | loss of water | 7.5 |
| c1cc2nocc2nn1 + O[N+](=O)[O-] -> O=[N+]([O-])c1onc2ccnnc12 + O | nitration of the aromatic ring with nitric acid | -15.5 |
| c1cc2nocc2nn1 + ClCl -> Clc1onc2ccnnc12 + Cl | chlorination of the aromatic ring | -25.2 |
| C#CCC(=O)S + [H][H] -> C=CCC(=O)S | hydrogenation of the C#C bond to C=C | -41.4 |
| C#CCC(=O)S + C -> C#C + CCC(=O)S | exchange of groups with methane | 4.2 |
| CCS(=O)(=O)NC + ClCl -> CNS(=O)(=O)CCCl + Cl | chlorination of a saturated carbon | -26.5 |
| CCS(=O)(=O)NC + ClCl -> CNS(=O)(=O)C(C)Cl + Cl | chlorination of a saturated carbon | -27.1 |